Conformers (computed, gas phase, atoms numbered as in the SMILES, hydrogens last, from a machine-learned potential, ±0.1 kcal/mol)

COC(=O)[C@H]1CC[C@@H](c2ccc(C#N)cc2)C1=O:

| conformer | shape | ΔE (kcal/mol) |
| --- | --- | --- |
| 1 | C1-O2-C3-O4 -2°; O2-C3-C5-C6 141°; C7-C8-C9-C10 -119° | 0.00 |
| 2 | C1-O2-C3-O4 -3°; O2-C3-C5-C6 140°; C7-C8-C9-C10 -93° | 0.65 |
| 3 | C1-O2-C3-O4 -3°; O2-C3-C5-C6 158°; C7-C8-C9-C10 -175° | 0.71 |
| 4 | C1-O2-C3-O4 1°; O2-C3-C5-C6 -63°; C7-C8-C9-C10 -110° | 1.14 |
| 5 | C1-O2-C3-O4 -3°; O2-C3-C5-C6 148°; C7-C8-C9-C10 9° | 1.24 |

COC(=O)[C@H]1CC[C@@H](c2ccc(F)cc2)C1=O:

| conformer | shape | ΔE (kcal/mol) |
| --- | --- | --- |
| 1 | C1-O2-C3-O4 -3°; O2-C3-C5-C6 141°; C7-C8-C9-C10 57° | 0.00 |
| 2 | C1-O2-C3-O4 -1°; O2-C3-C5-C6 131°; C7-C8-C9-C10 62° | 0.07 |
| 3 | C1-O2-C3-O4 -3°; O2-C3-C5-C6 144°; C7-C8-C9-C10 -94° | 0.51 |
| 4 | C1-O2-C3-O4 -3°; O2-C3-C5-C6 158°; C7-C8-C9-C10 -175° | 0.69 |
| 5 | C1-O2-C3-O4 -3°; O2-C3-C5-C6 152°; C7-C8-C9-C10 -173° | 1.10 |

COC(=O)[C@H]1CCCC1=O:

| conformer | shape | ΔE (kcal/mol) |
| --- | --- | --- |
| 1 | C1-O2-C3-O4 -3°; O2-C3-C5-C6 148° | 0.00 |
| 2 | C1-O2-C3-O4 -3°; O2-C3-C5-C6 157° | 0.38 |
| 3 | C1-O2-C3-O4 1°; O2-C3-C5-C6 -61° | 1.41 |